# Computed reaction enthalpies from bond strengths (isolated molecules, 298.15 K, bond dissociation enthalpies in kJ/mol, ±2 kJ/mol)

COCCSCc1ccco1 + chlorine, ClCl → hydrogen chloride, Cl + COC(Cl)CSCc1ccco1: ΔH -149.3 kJ/mol
  broken: H-C in COCCSCc1ccco1 389.9, Cl-Cl in chlorine, ClCl 242.0
  formed: H-Cl in hydrogen chloride, Cl 431.1, C-Cl in COC(Cl)CSCc1ccco1 350.1